A relaxed molecule, calculated positions (Å). Atoms in the order of the SMILES, hydrogens last

atom  x (Å)   y (Å)   z (Å)
N1    3.213   -4.879  -2.543
C2    2.595   -3.985  -2.143
C3    1.828   -2.879  -1.646
C4    0.870   -2.272  -2.457
C5    0.133   -1.204  -1.966
C6    0.332   -0.721  -0.673
C7    -0.477  0.439   -0.157
C8    0.402   1.643   0.197
C9    -0.443  2.822   0.675
C10   -1.296  2.409   1.858
Br11  -2.398  3.917   2.436
C12   -2.183  1.224   1.531
C13   -1.332  0.048   1.052
C14   1.297   -1.341  0.127
C15   2.041   -2.409  -0.348
H16   0.709   -2.639  -3.461
H17   -0.609  -0.734  -2.599
H18   -1.158  0.749   -0.957
H19   1.106   1.353   0.982
H20   0.997   1.938   -0.668
H21   0.193   3.664   0.948
H22   -1.098  3.159   -0.131
H23   -0.670  2.190   2.722
H24   -2.771  0.942   2.404
H25   -2.885  1.516   0.746
H26   -1.975  -0.796  0.799
H27   -0.678  -0.284  1.863
H28   1.472   -0.987  1.133
H29   2.784   -2.883  0.277

Bonds of each atom but hydrogen, with their lengths:
N1: C2 1.158
C2: N1 1.158, C3 1.435
C3: C2 1.435, C4 1.394, C15 1.397
C4: C3 1.394, C5 1.387, H16 1.081
C5: C4 1.387, C6 1.395, H17 1.083
C6: C5 1.395, C7 1.505, C14 1.398
C7: C6 1.505, C8 1.532, C13 1.532, H18 1.095
C8: C7 1.532, C9 1.527, H19 1.094, H20 1.091
C9: C8 1.527, C10 1.516, H21 1.090, H22 1.092
C10: C9 1.516, Br11 1.955, C12 1.516, H23 1.089
Br11: C10 1.955
C12: C10 1.516, C13 1.529, H24 1.090, H25 1.093
C13: C7 1.532, C12 1.529, H26 1.091, H27 1.093
C14: C6 1.398, C15 1.386, H28 1.081
C15: C3 1.397, C14 1.386, H29 1.080

Triple bond: N1#C2
Aromatic bonds: C3:C4, C3:C15, C4:C5, C5:C6, C6:C14, C14:C15

SMILES: N#Cc1ccc([C@@H]2CC[C@@H](Br)CC2)cc1